Vibrations (computed, isolated molecules, harmonic)

**OCC[C@@H]1CN[C@H]2NCC[C@H]2C1, C9H18N2O**

Frequencies (harmonic, cm-1): 42, 61, 109, 140, 188, 226, 246, 261, 307, 318, 389, 406, 427, 512, 524, 548, 602, 683, 740, 786, 812, 834, 894, 903, 914, 926, 948, 961, 1008, 1027, 1059, 1070, 1096, 1101, 1113, 1137, 1147, 1160, 1172, 1189, 1217, 1220, 1254, 1269, 1283, 1296, 1297, 1316, 1326, 1345, 1357, 1363, 1376, 1391, 1398, 1408, 1417, 1448, 1455, 1476, 1479, 1486, 1496, 1498, 1533, 1535, 2988, 2995, 2997, 3005, 3009, 3019, 3021, 3040, 3045, 3052, 3062, 3069, 3077, 3080, 3111, 3523, 3600, 3861
Zero-point energy: 720.6 kJ/mol
Entropy at 298.15 K (vibrations below 60 cm^-1 counted as 60): 442.4 J/(mol K)
Rotational constants (GHz): 1.831, 0.546, 0.474

**OCC[C@@H]1CN[C@@H]2NCCC[C@@H]12, C9H18N2O**

Frequencies (harmonic, cm-1): 50, 82, 91, 124, 173, 210, 247, 257, 310, 338, 346, 408, 452, 484, 505, 549, 618, 667, 796, 817, 844, 865, 887, 895, 929, 948, 978, 989, 1034, 1035, 1071, 1087, 1097, 1104, 1134, 1140, 1157, 1161, 1179, 1212, 1214, 1243, 1254, 1265, 1277, 1303, 1319, 1325, 1335, 1343, 1349, 1360, 1369, 1378, 1389, 1413, 1431, 1460, 1463, 1477, 1487, 1496, 1498, 1512, 1514, 1532, 2890, 2944, 2995, 2997, 3009, 3018, 3031, 3032, 3040, 3048, 3074, 3080, 3090, 3092, 3092, 3494, 3514, 3860
Zero-point energy: 721.2 kJ/mol
Entropy at 298.15 K (vibrations below 60 cm^-1 counted as 60): 444.2 J/(mol K)
Rotational constants (GHz): 1.927, 0.493, 0.412

**OCC[C@@H]1CN[C@@H]2NCCC[C@H]12, C9H18N2O**

Frequencies (harmonic, cm-1): 108, 124, 160, 177, 225, 269, 303, 342, 367, 380, 416, 422, 521, 556, 582, 648, 727, 741, 764, 811, 842, 861, 867, 889, 918, 947, 947, 957, 1006, 1026, 1041, 1080, 1090, 1105, 1121, 1128, 1143, 1168, 1174, 1216, 1224, 1253, 1273, 1277, 1296, 1306, 1323, 1335, 1354, 1369, 1377, 1379, 1388, 1397, 1400, 1412, 1417, 1462, 1467, 1483, 1492, 1494, 1504, 1514, 1523, 1534, 2952, 2978, 2990, 3012, 3023, 3029, 3054, 3056, 3066, 3072, 3080, 3082, 3094, 3119, 3127, 3501, 3522, 3528
Zero-point energy: 727.9 kJ/mol
Entropy at 298.15 K (vibrations below 60 cm^-1 counted as 60): 411.0 J/(mol K)
Rotational constants (GHz): 1.137, 0.987, 0.807

**OCC[C@@H]1CN[C@H]2NCCC[C@@H]12, C9H18N2O**

Frequencies (harmonic, cm-1): 13, 83, 131, 158, 198, 212, 239, 311, 354, 378, 430, 462, 481, 543, 616, 678, 736, 782, 786, 797, 826, 863, 881, 906, 920, 928, 950, 974, 1019, 1040, 1050, 1072, 1080, 1089, 1112, 1140, 1152, 1156, 1167, 1202, 1222, 1239, 1241, 1261, 1288, 1294, 1309, 1318, 1337, 1354, 1362, 1378, 1386, 1391, 1395, 1414, 1418, 1446, 1471, 1487, 1492, 1500, 1503, 1511, 1520, 1526, 2956, 2967, 2986, 3012, 3017, 3044, 3045, 3047, 3052, 3066, 3079, 3084, 3093, 3100, 3102, 3507, 3522, 3570
Zero-point energy: 725.1 kJ/mol
Entropy at 298.15 K (vibrations below 60 cm^-1 counted as 60): 427.3 J/(mol K)
Rotational constants (GHz): 1.814, 0.643, 0.576

**OCC[C@@H]1CN[C@H]2NCCC[C@H]12, C9H18N2O**

Frequencies (harmonic, cm-1): 54, 70, 124, 145, 187, 221, 245, 270, 333, 348, 400, 419, 439, 492, 508, 558, 635, 694, 789, 822, 853, 869, 879, 896, 918, 944, 958, 982, 989, 1035, 1052, 1084, 1096, 1113, 1121, 1137, 1144, 1169, 1178, 1200, 1215, 1247, 1262, 1263, 1280, 1302, 1314, 1325, 1335, 1345, 1362, 1365, 1374, 1378, 1405, 1411, 1426, 1454, 1459, 1477, 1478, 1487, 1498, 1508, 1512, 1530, 2893, 2940, 3006, 3007, 3024, 3028, 3038, 3038, 3046, 3076, 3078, 3088, 3090, 3091, 3114, 3484, 3513, 3860
Zero-point energy: 722.5 kJ/mol
Entropy at 298.15 K (vibrations below 60 cm^-1 counted as 60): 437.6 J/(mol K)
Rotational constants (GHz): 1.817, 0.560, 0.467

**OCC[C@@H]1CNC[C@@H]2CCC[C@@H]12, C10H19NO**

Frequencies (harmonic, cm-1): 60, 71, 74, 106, 152, 181, 253, 259, 272, 314, 347, 392, 426, 456, 512, 547, 615, 633, 767, 784, 815, 846, 911, 914, 923, 942, 965, 985, 1018, 1026, 1040, 1066, 1089, 1104, 1116, 1141, 1154, 1165, 1174, 1186, 1206, 1224, 1236, 1250, 1267, 1279, 1292, 1301, 1309, 1322, 1328, 1331, 1340, 1349, 1368, 1372, 1389, 1417, 1432, 1462, 1486, 1493, 1498, 1501, 1502, 1509, 1521, 1533, 2916, 2927, 2961, 3001, 3007, 3013, 3034, 3036, 3037, 3041, 3064, 3073, 3082, 3087, 3089, 3099, 3115, 3542, 3859
Zero-point energy: 749.5 kJ/mol
Entropy at 298.15 K (vibrations below 60 cm^-1 counted as 60): 453.6 J/(mol K)
Rotational constants (GHz): 1.474, 0.572, 0.430